**Isomers (calculated, isolated molecules, 298.15 K)**

C2H6ClNO2 (±0.013 eV):

isomer: relative enthalpy (eV)
NCC(O)(O)Cl: 0.000
N[C@](O)(Cl)CO: 0.192

C5H10O5S2 (±0.02 eV):

CS(=O)(=O)CC(=O)CS(C)(=O)=O: 0.000
CS(=O)(=O)/C=C(\O)CS(C)(=O)=O: 0.146
CS(=O)(=O)/C=C/OCS(C)(=O)=O: 1.093

C14H22O2 (±0.011 eV):

CC(C)(C)C[C@H](O)[C@H](O)Cc1ccccc1: 0.000
CC(C)(C)C[C@H](O)[C@@H](O)Cc1ccccc1: 0.017

C7H5NO2 (±0.009 eV):

N#C[C@H]1O[C@@H]1c1ccco1: 0.000
N#C[C@H]1O[C@H]1c1ccco1: 0.033